# Computed heats of reaction (gas phase, 298.15 K, from a machine-learned potential, ±0.8 kcal/mol)

reaction: type | reaction enthalpy (kcal/mol) | Gibbs energy of reaction (kcal/mol) | log10 K
Clc1cc(Br)ccn1 + ClCl (chlorine) -> Clc1nccc(Br)c1Cl + Cl (hydrogen chloride): chlorination of the aromatic ring | -24.7 | -24.0 | 17.6
Clc1cc(Br)ccn1 + O[N+](=O)[O-] (nitric acid) -> O=[N+]([O-])c1cnc(Cl)cc1Br + O (water): nitration of the aromatic ring with nitric acid | -20.8 | -19.4 | 14.3
Clc1cc(Br)ccn1 + O[N+](=O)[O-] (nitric acid) -> O=[N+]([O-])c1cc(Br)cc(Cl)n1 + O (water): nitration of the aromatic ring with nitric acid | -25.8 | -24.5 | 17.9
Clc1cc(Br)ccn1 + Cl (hydrogen chloride) -> Clc1ccnc(Cl)c1 + Br (hydrogen bromide): exchange of bromine for chlorine | 0.9 | 0.9 | -0.7
Clc1cc(Cc2ccccc2)ccn1 + ClCl (chlorine) -> Clc1cc(Cc2ccccc2Cl)ccn1 + Cl (hydrogen chloride): chlorination of the aromatic ring | -30.1 | -29.1 | 21.4
Clc1cc(Cc2ccccc2)ccn1 + O[N+](=O)[O-] (nitric acid) -> O=[N+]([O-])c1cccc(Cc2ccnc(Cl)c2)c1 + O (water): nitration of the aromatic ring with nitric acid | -30.1 | -28.3 | 20.8
Clc1cc(Cc2ccccc2)ccn1 + C (methane) -> Cc1ccccc1 (toluene) + Cc1ccnc(Cl)c1: exchange of groups with methane | 2.3 | -1.5 | 1.1
Clc1cc(Cc2ccccc2)ccn1 + ClCl (chlorine) -> Clc1cc(Cc2ccccc2)c(Cl)cn1 + Cl (hydrogen chloride): chlorination of the aromatic ring | -29.0 | -28.4 | 20.8
Clc1ccnc(-c2ccccc2)c1 + O[N+](=O)[O-] (nitric acid) -> O=[N+]([O-])c1c(Cl)ccnc1-c1ccccc1 + O (water): nitration of the aromatic ring with nitric acid | -19.9 | -18.5 | 13.5
Clc1ccnc(-c2ccccc2)c1 + O[N+](=O)[O-] (nitric acid) -> O=[N+]([O-])c1cnc(-c2ccccc2)cc1Cl + O (water): nitration of the aromatic ring with nitric acid | -22.0 | -20.6 | 15.1
Clc1ccnc(-c2ccccc2)c1 + ClCl (chlorine) -> Clc1cc(Cl)nc(-c2ccccc2)c1 + Cl (hydrogen chloride): chlorination of the aromatic ring | -30.4 | -29.8 | 21.9
Clc1ccnc(-c2ccccc2)c1 + ClCl (chlorine) -> Clc1cccc(-c2cc(Cl)ccn2)c1 + Cl (hydrogen chloride): chlorination of the aromatic ring | -29.3 | -28.6 | 21.0